# Geometry, computed (isolated molecules, Å, at the energy minimum)

44
C15H21FN2O5
C 0.620 1.568 4.005
H -4.603 -0.546 -2.366
H 0.944 1.822 -1.666
N -1.224 -1.662 0.449
H -2.137 -1.480 -3.923
O -0.120 -2.983 -1.032
H -2.694 0.193 -3.801
H 1.028 2.264 4.737
C 2.802 0.926 3.185
C 0.970 1.069 1.638
C -4.075 -1.258 -2.999
C -2.022 -3.910 0.066
C -1.023 -2.823 -0.226
C 4.005 2.497 -0.907
C 2.131 2.956 0.451
H -0.356 1.935 3.692
C 0.711 1.285 -0.756
F -0.119 -0.761 2.654
H 2.703 -0.133 3.453
H 1.879 3.618 -0.372
O 3.534 2.599 0.341
H -2.737 -3.934 -0.754
H -4.046 -2.219 -2.488
O -1.999 -0.635 -2.046
O 3.385 2.689 -1.916
H 0.254 -1.817 -2.341
H -0.705 0.757 -2.796
C -2.675 -0.775 -3.289
H 5.061 2.214 -0.871
C 0.154 -0.052 1.539
O 0.131 -1.037 -2.908
C 1.259 1.738 0.438
C -0.407 -0.516 0.350
C -0.137 0.182 -0.830
H 2.055 3.465 1.405
H -1.503 -4.863 0.094
H -4.632 -1.380 -3.927
H -1.886 -1.680 1.204
N 1.518 1.535 2.860
H 3.236 1.457 4.031
H -2.563 -3.754 0.997
H 0.490 0.595 4.487
H 3.476 1.017 2.337
C -0.687 -0.161 -2.200

Structure: CCO[C@H](O)c1cc(COC=O)c(N(C)C)c(F)c1NC(C)=O

31
C9H20OSi
H 2.607 -0.112 1.711
H -2.519 2.903 0.495
H 2.540 1.017 -1.867
C 2.779 -0.910 0.987
H 2.094 -1.432 -2.360
Si -2.373 0.457 0.285
H 0.508 0.570 0.475
H -2.314 -1.009 2.267
H -0.074 -1.650 -1.561
C -1.889 2.219 -0.077
H 2.745 1.565 -0.202
H -4.441 -0.854 0.016
H 3.989 0.565 -0.957
C 2.467 -1.672 -1.364
H -2.028 2.443 -1.135
H -4.803 0.796 0.531
H 3.540 -1.850 -1.441
H -0.851 2.432 0.177
H 3.855 -1.079 0.919
C -2.029 0.024 2.062
C 2.913 0.731 -0.884
H -2.609 0.669 2.725
C 2.207 -0.533 -0.383
H -4.376 0.468 -1.150
C -0.257 -0.851 -0.856
C -4.164 0.192 -0.116
O -1.585 -0.593 -0.730
H 1.996 -2.597 -1.032
H -0.977 0.137 2.322
H 2.309 -1.818 1.365
C 0.739 -0.229 -0.222

Structure: CC(C)(C)/C=C/O[Si](C)(C)C

17
C5H7NO4
C 2.718 -0.237 1.437
H -2.848 0.005 -2.872
N -0.565 -0.153 0.307
C 0.629 -0.565 0.149
H 1.090 -0.633 -0.830
H 1.604 -2.024 1.366
C -2.403 0.612 -0.879
C -2.885 0.909 -2.268
O -1.113 0.147 -0.959
O 3.352 -0.497 2.594
O 3.177 0.467 0.578
H 0.815 -0.740 2.264
O -3.016 0.747 0.134
H 4.189 -0.015 2.562
H -2.236 1.647 -2.734
H -3.901 1.282 -2.216
C 1.394 -0.952 1.368

Structure: CC(=O)O/N=C/CC(=O)O